Computed enthalpies of isomers of C6H10FN (gas phase, 298.15 K, ±0.18 kcal/mol)

isomer: ΔH relative to the lowest isomer listed (kcal/mol)
- C=C(C)/C(CF)=N/C: 0.1
- C=C(C)/C(CF)=N\C: 0.0